Torsional profiles, computed (isolated molecules, the rest relaxed at each angle, atoms numbered as in the SMILES, hydrogens last, from a machine-learned potential, ±0.004 eV):

**CC(C)C[SiH3]**

{"c1_c2_c4_si5_angle_degrees": -165, "torsional_energy_ev": 0.005}
{"c1_c2_c4_si5_angle_degrees": -150, "torsional_energy_ev": 0.029}
{"c1_c2_c4_si5_angle_degrees": -135, "torsional_energy_ev": 0.069}
{"c1_c2_c4_si5_angle_degrees": -120, "torsional_energy_ev": 0.094}
{"c1_c2_c4_si5_angle_degrees": -105, "torsional_energy_ev": 0.077}
{"c1_c2_c4_si5_angle_degrees": -90, "torsional_energy_ev": 0.036}
{"c1_c2_c4_si5_angle_degrees": -75, "torsional_energy_ev": 0.008}
{"c1_c2_c4_si5_angle_degrees": -60, "torsional_energy_ev": 0.000}
{"c1_c2_c4_si5_angle_degrees": -45, "torsional_energy_ev": 0.021}
{"c1_c2_c4_si5_angle_degrees": -30, "torsional_energy_ev": 0.074}
{"c1_c2_c4_si5_angle_degrees": -15, "torsional_energy_ev": 0.137}
{"c1_c2_c4_si5_angle_degrees": 0, "torsional_energy_ev": 0.174}
{"c1_c2_c4_si5_angle_degrees": 15, "torsional_energy_ev": 0.137}
{"c1_c2_c4_si5_angle_degrees": 30, "torsional_energy_ev": 0.074}
{"c1_c2_c4_si5_angle_degrees": 45, "torsional_energy_ev": 0.021}
{"c1_c2_c4_si5_angle_degrees": 60, "torsional_energy_ev": 0.000}
{"c1_c2_c4_si5_angle_degrees": 75, "torsional_energy_ev": 0.008}
{"c1_c2_c4_si5_angle_degrees": 90, "torsional_energy_ev": 0.036}
{"c1_c2_c4_si5_angle_degrees": 105, "torsional_energy_ev": 0.077}
{"c1_c2_c4_si5_angle_degrees": 120, "torsional_energy_ev": 0.094}
{"c1_c2_c4_si5_angle_degrees": 135, "torsional_energy_ev": 0.069}
{"c1_c2_c4_si5_angle_degrees": 150, "torsional_energy_ev": 0.029}
{"c1_c2_c4_si5_angle_degrees": 165, "torsional_energy_ev": 0.005}
{"c1_c2_c4_si5_angle_degrees": 180, "torsional_energy_ev": 0.002}

**CC(=O)OC=O**

{"c1_c2_o4_c5_angle_degrees": -165, "torsional_energy_ev": 0.009}
{"c1_c2_o4_c5_angle_degrees": -150, "torsional_energy_ev": 0.043}
{"c1_c2_o4_c5_angle_degrees": -135, "torsional_energy_ev": 0.106}
{"c1_c2_o4_c5_angle_degrees": -120, "torsional_energy_ev": 0.191}
{"c1_c2_o4_c5_angle_degrees": -105, "torsional_energy_ev": 0.277}
{"c1_c2_o4_c5_angle_degrees": -90, "torsional_energy_ev": 0.333}
{"c1_c2_o4_c5_angle_degrees": -75, "torsional_energy_ev": 0.347}
{"c1_c2_o4_c5_angle_degrees": -60, "torsional_energy_ev": 0.338}
{"c1_c2_o4_c5_angle_degrees": -45, "torsional_energy_ev": 0.323}
{"c1_c2_o4_c5_angle_degrees": -30, "torsional_energy_ev": 0.300}
{"c1_c2_o4_c5_angle_degrees": -15, "torsional_energy_ev": 0.289}
{"c1_c2_o4_c5_angle_degrees": 0, "torsional_energy_ev": 0.287}
{"c1_c2_o4_c5_angle_degrees": 15, "torsional_energy_ev": 0.289}
{"c1_c2_o4_c5_angle_degrees": 30, "torsional_energy_ev": 0.300}
{"c1_c2_o4_c5_angle_degrees": 45, "torsional_energy_ev": 0.323}
{"c1_c2_o4_c5_angle_degrees": 60, "torsional_energy_ev": 0.338}
{"c1_c2_o4_c5_angle_degrees": 75, "torsional_energy_ev": 0.347}
{"c1_c2_o4_c5_angle_degrees": 90, "torsional_energy_ev": 0.333}
{"c1_c2_o4_c5_angle_degrees": 105, "torsional_energy_ev": 0.277}
{"c1_c2_o4_c5_angle_degrees": 120, "torsional_energy_ev": 0.191}
{"c1_c2_o4_c5_angle_degrees": 135, "torsional_energy_ev": 0.106}
{"c1_c2_o4_c5_angle_degrees": 150, "torsional_energy_ev": 0.043}
{"c1_c2_o4_c5_angle_degrees": 165, "torsional_energy_ev": 0.009}
{"c1_c2_o4_c5_angle_degrees": 180, "torsional_energy_ev": 0.000}

**C#C[C@@H](C)CC**

{"c2_c3_c5_c6_angle_degrees": -165, "torsional_energy_ev": 0.075}
{"c2_c3_c5_c6_angle_degrees": -150, "torsional_energy_ev": 0.152}
{"c2_c3_c5_c6_angle_degrees": -135, "torsional_energy_ev": 0.229}
{"c2_c3_c5_c6_angle_degrees": -120, "torsional_energy_ev": 0.251}
{"c2_c3_c5_c6_angle_degrees": -105, "torsional_energy_ev": 0.195}
{"c2_c3_c5_c6_angle_degrees": -90, "torsional_energy_ev": 0.111}
{"c2_c3_c5_c6_angle_degrees": -75, "torsional_energy_ev": 0.048}
{"c2_c3_c5_c6_angle_degrees": -60, "torsional_energy_ev": 0.031}
{"c2_c3_c5_c6_angle_degrees": -45, "torsional_energy_ev": 0.059}
{"c2_c3_c5_c6_angle_degrees": -30, "torsional_energy_ev": 0.120}
{"c2_c3_c5_c6_angle_degrees": -15, "torsional_energy_ev": 0.184}
{"c2_c3_c5_c6_angle_degrees": 0, "torsional_energy_ev": 0.205}
{"c2_c3_c5_c6_angle_degrees": 15, "torsional_energy_ev": 0.165}
{"c2_c3_c5_c6_angle_degrees": 30, "torsional_energy_ev": 0.092}
{"c2_c3_c5_c6_angle_degrees": 45, "torsional_energy_ev": 0.028}
{"c2_c3_c5_c6_angle_degrees": 60, "torsional_energy_ev": 0.000}
{"c2_c3_c5_c6_angle_degrees": 75, "torsional_energy_ev": 0.021}
{"c2_c3_c5_c6_angle_degrees": 90, "torsional_energy_ev": 0.079}
{"c2_c3_c5_c6_angle_degrees": 105, "torsional_energy_ev": 0.139}
{"c2_c3_c5_c6_angle_degrees": 120, "torsional_energy_ev": 0.159}
{"c2_c3_c5_c6_angle_degrees": 135, "torsional_energy_ev": 0.126}
{"c2_c3_c5_c6_angle_degrees": 150, "torsional_energy_ev": 0.073}
{"c2_c3_c5_c6_angle_degrees": 165, "torsional_energy_ev": 0.038}
{"c2_c3_c5_c6_angle_degrees": 180, "torsional_energy_ev": 0.035}